## Acidities, computed (isolated molecules, 298.15 K, ±2 kJ/mol)

### CSCC(=O)Nc1cccc(O)c1

{"ion_formed": "CSCC(=O)[N-]c1cccc(O)c1", "atom": "N", "deprotonation_enthalpy_kj_per_mol": 1441.1}
{"ion_formed": "CSCC(=O)Nc1cccc([O-])c1", "atom": "O", "deprotonation_enthalpy_kj_per_mol": 1442.6}
{"ion_formed": "CS[CH-]C(=O)Nc1cccc(O)c1", "atom": "C", "deprotonation_enthalpy_kj_per_mol": 1475.8}

### CSCC(=O)Nc1cccc(SC)c1

{"ion_formed": "CSCC(=O)[N-]c1cccc(SC)c1", "atom": "N", "deprotonation_enthalpy_kj_per_mol": 1437.6}
{"ion_formed": "CS[CH-]C(=O)Nc1cccc(SC)c1", "atom": "C", "deprotonation_enthalpy_kj_per_mol": 1473.8}